Enthalpies of isomers (computed, gas phase, 298.15 K)

**C5H5F3N2O (±0.2 kcal/mol)**

| isomer | enthalpy above the lowest of these (kcal/mol) |
| --- | --- |
| N#CC[C@@H]1N[C@H]1OC(F)(F)F | 0.3 |
| N#CC[C@@H]1N[C@@H]1OC(F)(F)F | 0.0 |

**C13H17NO2 (±0.3 kcal/mol)**

| isomer | enthalpy above the lowest of these (kcal/mol) |
| --- | --- |
| CC(=O)c1ccccc1[C@@H](O)[C@@H]1CCCN1 | 0.0 |
| CC(=O)c1ccccc1[C@@H](O)[C@H]1CCCN1 | 0.8 |

**C12H23N5O2Si (±0.3 kcal/mol)**

| isomer | enthalpy above the lowest of these (kcal/mol) |
| --- | --- |
| CN(C)[C@@H]1O[C@@H]([Si](C)(C)C)[C@H]1OCc1nncnc1N | 0.0 |
| CN(C)[C@@H]1O[C@@H]([Si](C)(C)C)[C@@H]1OCc1nncnc1N | 1.4 |
| CN(C)[C@@H]1O[C@H]([Si](C)(C)C)[C@H]1OCc1nncnc1N | 1.1 |
| CN(C)[C@@H]1O[C@H]([Si](C)(C)C)[C@@H]1OCc1nncnc1N | 3.0 |

**C3H3NOS2 (±0.3 kcal/mol)**

| isomer | enthalpy above the lowest of these (kcal/mol) |
| --- | --- |
| Sc1coc(S)n1 | 12.1 |
| Oc1csc(S)n1 | 0.0 |
| Sc1cc(S)on1 | 34.6 |

**C9H7F3O2 (±0.2 kcal/mol)**

| isomer | enthalpy above the lowest of these (kcal/mol) |
| --- | --- |
| FC(F)(F)O[C@@H]1O[C@@H]1c1ccccc1 | 1.0 |
| FC(F)(F)O[C@@H]1O[C@H]1c1ccccc1 | 0.0 |

**C8H13NO2 (±0.2 kcal/mol)**

| isomer | enthalpy above the lowest of these (kcal/mol) |
| --- | --- |
| C=CC[C@@H]1COC(=O)[C@H]1CN | 0.0 |
| C=CC[C@@H]1COC(=O)[C@@H]1CN | 2.2 |

**C10H16O3S (±0.2 kcal/mol)**

| isomer | enthalpy above the lowest of these (kcal/mol) |
| --- | --- |
| C=C[C@H](C[C@H](C=C)C(C)=O)S(C)(=O)=O | 0.0 |
| C=C[C@@H](C[C@H](C=C)S(C)(=O)=O)C(C)=O | 1.0 |

**C7H9NO2S2 (±0.5 kcal/mol)**

| isomer | enthalpy above the lowest of these (kcal/mol) |
| --- | --- |
| CSc1ccncc1S(C)(=O)=O | 0.1 |
| CS(=O)(=O)c1csc(C2CC2)n1 | 14.0 |
| CS(=O)(=O)/C=N/Cc1cccs1 | 17.7 |
| CSc1cncc(S(C)(=O)=O)c1 | 0.0 |